Computed positions (Å) and forces (eV/Å, ±0.009), a distorted molecule. Atoms in the order of the SMILES, hydrogens last

**CC(=O)CC(=N)OCN(C)C**

Energy above the relaxed shape: 0.380 eV

Positions:
C1 0.460 -1.382 -2.458
C2 0.628 0.064 -2.890
O3 0.388 0.429 -4.012
C4 1.126 1.039 -1.878
C5 0.058 1.370 -0.876
N6 -0.836 2.258 -0.953
O7 0.110 0.570 0.207
C8 -0.934 0.746 1.204
N9 -0.796 -0.227 2.233
C10 0.426 -0.025 3.037
C11 -0.919 -1.599 1.786
H12 -0.160 -1.382 -1.540
H13 1.384 -1.760 -2.239
H14 -0.062 -1.920 -3.255
H15 1.984 0.637 -1.319
H16 1.462 1.971 -2.378
H17 -0.787 2.739 -1.849
H18 -1.873 0.566 0.689
H19 -0.857 1.739 1.574
H20 0.530 1.029 3.296
H21 1.391 -0.345 2.460
H22 0.415 -0.646 3.906
H23 -1.884 -1.671 1.236
H24 -0.140 -1.931 1.177
H25 -1.021 -2.231 2.709

Forces:
C1 -3.054 1.610 -0.306
C2 0.049 -0.757 -0.196
O3 -0.214 0.157 -0.592
C4 0.999 0.957 0.565
C5 -0.227 -0.213 0.708
N6 -0.375 0.383 -0.442
O7 0.608 -0.182 -0.255
C8 -0.178 -1.393 -0.434
N9 1.094 0.714 0.508
C10 1.209 -0.345 -1.964
C11 -2.631 0.228 1.664
H12 0.383 -0.176 -0.376
H13 2.331 -1.225 0.562
H14 0.328 0.020 0.242
H15 -0.263 -0.053 -0.200
H16 -0.370 -0.647 0.171
H17 0.077 0.024 0.141
H18 -0.175 0.299 0.023
H19 -0.097 0.744 0.398
H20 -0.072 -0.143 0.097
H21 -1.481 0.611 0.724
H22 -0.284 -0.246 0.670
H23 0.639 -0.144 0.247
H24 1.463 -0.595 -0.982
H25 0.241 0.373 -0.973

Bond to hydrogen, length, relaxed length, force on H away from its neighbour:
C1–H12 1.108 1.090 -0.526
C1–H13 1.022 1.091 2.681
C1–H14 1.094 1.084 -0.343
C4–H15 1.100 1.089 -0.287
C4–H16 1.110 1.087 -0.732
N6–H17 1.018 1.014 -0.109
C8–H18 1.086 1.087 0.091
C8–H19 1.062 1.088 0.827
C10–H20 1.090 1.087 -0.122
C10–H21 1.169 1.096 -1.747
C10–H22 1.068 1.088 0.691
C11–H23 1.113 1.090 -0.667
C11–H24 1.043 1.097 1.855
C11–H25 1.123 1.089 -1.031